## Electron affinities of radicals, computed (gas phase, 298.15 K, ±0.018 eV)

radical: anion; electron affinity (eV)
O=C1NC[C]1F: O=C1NC[C-]1F; 1.729
[O]C(O)CBr: [O-]C(O)CBr; 2.964
O=C1[N]CC1F: O=C1[N-]CC1F; 3.091